**Calculated geometry and vibrations of O=C(Cc1ccc(F)cc1)[C@@H](O)Cl, C9H8ClFO2 (gas phase, Å, at the energy minimum)**

Frequencies (harmonic, cm-1): 18, 34, 56, 90, 150, 180, 288, 309, 335, 380, 409, 421, 425, 484, 512, 536, 570, 642, 646, 722, 740, 790, 835, 847, 854, 881, 944, 961, 980, 1036, 1108, 1133, 1158, 1179, 1210, 1226, 1270, 1286, 1316, 1319, 1332, 1345, 1450, 1468, 1471, 1554, 1644, 1659, 1771, 3068, 3127, 3146, 3180, 3185, 3218, 3218, 3683
Zero-point energy: 406 kJ/mol
Entropy at 298.15 K (vibrations below 60 cm^-1 counted as 60): 456.7 J/(mol K)
Rotational constants (GHz): 1.301, 0.372, 0.340

21
O=C(Cc1ccc(F)cc1)[C@@H](O)Cl C9H8ClFO2
H -0.90 1.67 0.15
H -3.01 1.55 1.91
C 0.07 -0.62 1.55
C -0.14 -1.46 -0.81
C -1.29 1.59 1.16
H 2.05 0.84 0.36
C -1.20 0.17 1.74
C 0.51 -0.63 0.11
H -0.28 -2.10 -2.87
H -0.95 -2.10 -0.47
F 1.61 -0.64 -3.85
C 1.25 -0.63 -2.56
C 0.22 -1.47 -2.15
O -2.56 2.07 1.23
C 1.54 0.19 -0.34
H -0.12 -1.62 1.92
H 2.72 0.83 -2.04
C 1.92 0.20 -1.68
H 0.84 -0.16 2.17
O -2.16 -0.25 2.34
Cl -0.12 2.56 2.17